Conformers (calculated, isolated molecules, atoms numbered as in the SMILES, hydrogens last, ±0.1 kcal/mol)

O=C1NC(=O)[C@H](C(F)F)[C@H]1Cl

| conformer | shape | energy above the lowest (kcal/mol) |
| --- | --- | --- |
| 1 | C4-C6-C7-F8 179° | 0.00 |
| 2 | C4-C6-C7-F8 -56° | 2.66 |

C#CC[C@H](C=C)CCC=C

| conformer | shape | energy above the lowest (kcal/mol) |
| --- | --- | --- |
| 1 | C2-C3-C4-C5 -175°; C3-C4-C5-C6 117°; C3-C4-C7-C8 -173°; C4-C7-C8-C9 178°; C7-C8-C9-C10 118° | 0.00 |
| 2 | C2-C3-C4-C5 -175°; C3-C4-C5-C6 118°; C3-C4-C7-C8 -173°; C4-C7-C8-C9 -179°; C7-C8-C9-C10 -119° | 0.09 |
| 3 | C2-C3-C4-C5 63°; C3-C4-C5-C6 118°; C3-C4-C7-C8 -172°; C4-C7-C8-C9 177°; C7-C8-C9-C10 119° | 0.23 |
| 4 | C2-C3-C4-C5 67°; C3-C4-C5-C6 119°; C3-C4-C7-C8 -57°; C4-C7-C8-C9 -173°; C7-C8-C9-C10 -118° | 0.33 |
| 5 | C2-C3-C4-C5 -64°; C3-C4-C5-C6 116°; C3-C4-C7-C8 -174°; C4-C7-C8-C9 -180°; C7-C8-C9-C10 -119° | 0.51 |

COc1c(C#N)cc(SC)cc1C=O

| conformer | shape | energy above the lowest (kcal/mol) |
| --- | --- | --- |
| 1 | C1-O2-C3-C4 -79°; C7-C8-S9-C10 -179°; C11-C12-C13-O14 1° | 0.00 |
| 2 | C1-O2-C3-C4 56°; C7-C8-S9-C10 178°; C11-C12-C13-O14 1° | 0.45 |
| 3 | C1-O2-C3-C4 80°; C7-C8-S9-C10 0°; C11-C12-C13-O14 -3° | 0.49 |
| 4 | C1-O2-C3-C4 -97°; C7-C8-S9-C10 -2°; C11-C12-C13-O14 169° | 2.29 |

N#CCC(=O)Cc1ccc([N+](=O)[O-])cc1

| conformer | shape | energy above the lowest (kcal/mol) |
| --- | --- | --- |
| 1 | C2-C3-C4-O5 -146°; C3-C4-C6-C7 61°; C4-C6-C7-C8 -109°; C9-C10-N11-O12 -1° | 0.00 |
| 2 | C2-C3-C4-O5 -151°; C3-C4-C6-C7 175°; C4-C6-C7-C8 90°; C9-C10-N11-O12 0° | 1.48 |
| 3 | C2-C3-C4-O5 -153°; C3-C4-C6-C7 179°; C4-C6-C7-C8 -68°; C9-C10-N11-O12 179° | 1.52 |

O=Cc1nccc(CO)n1

| conformer | shape | energy above the lowest (kcal/mol) |
| --- | --- | --- |
| 1 | O1-C2-C3-N4 180°; C6-C7-C8-O9 178°; C7-C8-O9-H16 2°; hydrogen bond O9-H···N10 2.01 Å | 0.00 |
| 2 | O1-C2-C3-N4 -1°; C6-C7-C8-O9 180°; C7-C8-O9-H16 0°; hydrogen bond O9-H···N10 2.02 Å | 1.00 |
| 3 | O1-C2-C3-N4 -179°; C6-C7-C8-O9 0°; C7-C8-O9-H16 180° | 1.17 |

NCCC(=O)Br

| conformer | shape | energy above the lowest (kcal/mol) |
| --- | --- | --- |
| 1 | H7-N1-C2-C3 167°; N1-C2-C3-C4 65°; C2-C3-C4-O5 3° | 0.00 |
| 2 | H7-N1-C2-C3 -58°; N1-C2-C3-C4 -66°; C2-C3-C4-O5 -3° | 0.62 |
| 3 | H7-N1-C2-C3 -70°; N1-C2-C3-C4 -55°; C2-C3-C4-O5 119° | 1.11 |
| 4 | H7-N1-C2-C3 169°; N1-C2-C3-C4 -178°; C2-C3-C4-O5 1° | 1.30 |
| 5 | H7-N1-C2-C3 60°; N1-C2-C3-C4 -179°; C2-C3-C4-O5 -1° | 1.63 |